Computed bonds broken and formed (gas phase, 298.15 K, bond dissociation enthalpies in kJ/mol, from a machine-learned potential, ±3 kJ/mol)

CC(C)(C)c1cc(Cc2ccccc2)ccn1 + S (hydrogen sulfide) -> Sc1ccccc1 (thiophenol) + Cc1ccnc(C(C)(C)C)c1; broken C-C in CC(C)(C)c1cc(Cc2ccccc2)ccn1 383, S-H in S (hydrogen sulfide) 380; formed C-S in Sc1ccccc1 (thiophenol) 366, C-H in Cc1ccnc(C(C)(C)C)c1 379; ΔH 763 - 745 = 18 kJ/mol

CC(C)(C)c1cc(F)ccn1 + Cl (hydrogen chloride) -> CC(C)(C)c1cc(F)c(Cl)cn1 + [H][H] (hydrogen); broken C-H in CC(C)(C)c1cc(F)ccn1 486, Cl-H in Cl (hydrogen chloride) 431; formed C-Cl in CC(C)(C)c1cc(F)c(Cl)cn1 405, H-H in [H][H] (hydrogen) 435; ΔH 917 - 840 = 77 kJ/mol